Deprotonation enthalpies (calculated, gas phase, 298.15 K, ±2 kJ/mol)

OC1=NNCC1:

ion formed: atom | deprotonation enthalpy (kJ/mol)
- [O-]C1=NNCC1: O | 1463.9
- OC1=N[N-]CC1: N | 1587.3

CCC(O)CBr:

- CCC([O-])CBr: O | 1517.2

C#CC=C=O:

- [C-]#CC=C=O: C | 1561.4

CC(=O)NC1CC(C(C)C)CCC1=O:

- CC(=O)[N-]C1CC(C(C)C)CCC1=O: N | 1483.1
- CC(=O)N[C-]1CC(C(C)C)CCC1=O: C | 1487.4
- CC(=O)NC1CC(C(C)C)C[CH-]C1=O: C | 1491.8
- [CH2-]C(=O)NC1CC(C(C)C)CCC1=O: C | 1562.4

COC(=O)c1ncc(OC2(OC(=O)c3nsc4c3CC4)CCC2)[nH]1:

- COC(=O)c1ncc(OC2(OC(=O)c3nsc4c3CC4)CCC2)[n-]1: N | 1387.4

N#CCC1C(=O)OCC1c1cccs1:

- N#CC[C-]1C(=O)OCC1c1cccs1: C | 1458.6
- N#C[CH-]C1C(=O)OCC1c1cccs1: C | 1503.1